**Bonds broken and formed (calculated, gas phase, 298.15 K, bond dissociation enthalpies in kJ/mol, from a machine-learned potential, ±2 kJ/mol)**

OCCC(O)CC(F)(F)F + chlorine (ClCl) → OC(Cl)CC(F)(F)F + OCCCl
Broken: C-C in OCCC(O)CC(F)(F)F 371, Cl-Cl in chlorine (ClCl) 242
Formed: C-Cl in OC(Cl)CC(F)(F)F 339, C-Cl in OCCCl 360
ΔH = 613 - 699 = -86 kJ/mol

CC(Br)Cc1ccccc1 + chlorine (ClCl) → hydrogen chloride (Cl) + ClCC(Br)Cc1ccccc1
Broken: H-C in CC(Br)Cc1ccccc1 419, Cl-Cl in chlorine (ClCl) 242
Formed: H-Cl in hydrogen chloride (Cl) 431, C-Cl in ClCC(Br)Cc1ccccc1 346
ΔH = 661 - 777 = -116 kJ/mol

O=[N+]([O-])c1ccc(-c2cc(CO)[nH]n2)cc1 + hydrogen fluoride (F) → OCc1cc(-c2ccc(F)cc2)n[nH]1 + O=[NH+][O-]
Broken: C-N in O=[N+]([O-])c1ccc(-c2cc(CO)[nH]n2)cc1 312, F-H in hydrogen fluoride (F) 570
Formed: C-F in OCc1cc(-c2ccc(F)cc2)n[nH]1 530, N-H in O=[NH+][O-] 294
ΔH = 882 - 824 = 58 kJ/mol